# Calculated electron affinities of radicals (gas phase, 298.15 K, machine-learned potential, ±0.4 kcal/mol)

radical	anion	electron affinity (kcal/mol)
[CH2]C(=O)OC(C)CBr	[CH2-]C(=O)OC(C)CBr	47.7
NCC=C[O]	NCC=C[O-]	45.5
[NH]CC1CC1N	[NH-]CC1CC1N	18.2
[NH]C1CC1CN	[NH-]C1CC1CN	20.4